**Computed isomers of C12H16 (gas phase, 298.15 K, machine-learned potential, ±0.01 eV)**

isomer	enthalpy above the lowest of these (eV)
CC/C=C(/C)Cc1ccccc1	0.006
CC/C=C(\C)Cc1ccccc1	0.000